Computed isomers (gas phase, 298.15 K)

C5H8BNO2 (±0.19 kcal/mol):

isomer	ΔH relative to the lowest isomer listed (kcal/mol)
CC#C/C=N/CB(O)O	0.3
CC#C/C=N\CB(O)O	0.0

C14H16O (±0.2 kcal/mol):

isomer	ΔH relative to the lowest isomer listed (kcal/mol)
C=CC/C=C\c1cccc(CC(C)=O)c1	1.0
C=CC/C=C/c1cccc(CC(C)=O)c1	0.0

C6H10ClNO2 (±0.2 kcal/mol):

isomer	ΔH relative to the lowest isomer listed (kcal/mol)
O=NO[C@H]1CCC[C@@H](Cl)C1	0.2
O=NO[C@H]1CCC[C@H](Cl)C1	0.0

C10H14F2 (±0.2 kcal/mol):

isomer	ΔH relative to the lowest isomer listed (kcal/mol)
FC(F)[C@H]1CCC=C[C@H]1C1CC1	0.6
FC(F)[C@H]1CCC=C[C@@H]1C1CC1	0.0

C6H9F3N2O (±0.2 kcal/mol):

isomer	ΔH relative to the lowest isomer listed (kcal/mol)
CN(C)/C=C\C=N\OC(F)(F)F	5.7
CN(C)/C=C\C=N/OC(F)(F)F	5.5
CN(C)/C=C/C=N/OC(F)(F)F	0.8
CN(C)/C=C/C=N\OC(F)(F)F	0.0

C11H13N5O5S (±0.9 kcal/mol):

isomer	ΔH relative to the lowest isomer listed (kcal/mol)
Cn1c(O)nnc1C(=O)CNS(=O)(=O)c1cncc(CO)c1	8.8
CC(=O)c1cc(N(CO)C(=O)NS(=O)(=O)c2cn[nH]c2)c[nH]1	0.0

C12H16ClNSi (±0.7 kcal/mol):

isomer	ΔH relative to the lowest isomer listed (kcal/mol)
CNc1ccc([Si](C)(C)C)cc1C#CCl	44.2
C[Si](C)(C)/C=C/C=N/c1ccc(Cl)cc1	19.7
C[Si](C)(C)/N=C/C=C/c1ccc(Cl)cc1	3.8
C[Si](C)(C)[C@H](C#N)Cc1ccc(Cl)cc1	0.0

C14H25F2N7S (±0.3 kcal/mol):

isomer	ΔH relative to the lowest isomer listed (kcal/mol)
CN(C)[C@H]1[C@@H](NCC(F)F)N[C@@H](CNc2nnns2)[C@H]2CCC[C@H]21	11.9
CN(C)[C@H]1[C@@H](NCC(F)F)N[C@H](CNc2nnns2)[C@@H]2CCC[C@@H]21	3.6
CN(C)[C@H]1[C@H](NCC(F)F)N[C@H](CNc2nnns2)[C@H]2CCC[C@H]21	0.9
CN(C)[C@H]1[C@H](NCC(F)F)N[C@H](CNc2nnns2)[C@H]2CCC[C@@H]21	0.0